**Reaction enthalpies from bond strengths (computed, gas phase, 298.15 K, bond dissociation enthalpies in kJ/mol, from a machine-learned potential, ±2 kJ/mol)**

CC(=O)OC(c1ccccc1)N(C)C + Br -> CC(=O)Br + CN(C)C(O)c1ccccc1: ΔH 50.5 kJ/mol
  broken: C-O in CC(=O)OC(c1ccccc1)N(C)C 416.5, Br-H in Br 364.7
  formed: C-Br in CC(=O)Br 290.0, O-H in CN(C)C(O)c1ccccc1 440.7

CC(=O)OCc1ccccc1 + ClCl -> CC(=O)OCl + ClCc1ccccc1: ΔH 63.9 kJ/mol
  broken: O-C in CC(=O)OCc1ccccc1 318.2, Cl-Cl in ClCl 242.0
  formed: O-Cl in CC(=O)OCl 196.7, C-Cl in ClCc1ccccc1 299.6

CC(C)C(CF)c1ccccc1 + ClCl -> CC(C)Cl + FCC(Cl)c1ccccc1: ΔH -100.4 kJ/mol
  broken: C-C in CC(C)C(CF)c1ccccc1 318.4, Cl-Cl in ClCl 242.0
  formed: C-Cl in CC(C)Cl 356.8, C-Cl in FCC(Cl)c1ccccc1 304.0